Conformers, calculated (gas phase, atoms numbered as in the SMILES, hydrogens last, ±0.4 kJ/mol)

**CC[C@@H](O)/C=C\C(=O)COC**

| conformer | shape | energy above the lowest (kJ/mol) |
| --- | --- | --- |
| 1 | C1-C2-C3-O4 174°; C2-C3-O4-H18 -168°; C2-C3-C5-C6 164°; C5-C6-C7-O8 23°; C6-C7-C9-O10 27°; hydrogen bond O4-H···O8 2.03 Å | 0.0 |
| 2 | C1-C2-C3-O4 174°; C2-C3-O4-H18 -168°; C2-C3-C5-C6 166°; C5-C6-C7-O8 21°; C6-C7-C9-O10 8°; hydrogen bond O4-H···O8 2.02 Å | 0.5 |
| 3 | C1-C2-C3-O4 63°; C2-C3-O4-H18 -168°; C2-C3-C5-C6 170°; C5-C6-C7-O8 17°; C6-C7-C9-O10 -179°; hydrogen bond O4-H···O8 1.98 Å | 1.9 |
| 4 | C1-C2-C3-O4 63°; C2-C3-O4-H18 -167°; C2-C3-C5-C6 171°; C5-C6-C7-O8 17°; C6-C7-C9-O10 180°; hydrogen bond O4-H···O8 1.97 Å | 2.0 |
| 5 | C1-C2-C3-O4 -55°; C2-C3-O4-H18 -167°; C2-C3-C5-C6 170°; C5-C6-C7-O8 17°; C6-C7-C9-O10 0°; hydrogen bond O4-H···O8 1.94 Å | 2.2 |

**CC[C@@H](O)/C=C/C(=O)Cc1ccccc1**

| conformer | shape | energy above the lowest (kJ/mol) |
| --- | --- | --- |
| 1 | C1-C2-C3-O4 62°; C2-C3-O4-H22 -177°; C2-C3-C5-C6 -111°; C5-C6-C7-O8 5°; C6-C7-C9-C10 -64° | 0.0 |
| 2 | C1-C2-C3-O4 174°; C2-C3-O4-H22 176°; C2-C3-C5-C6 122°; C5-C6-C7-O8 -1°; C6-C7-C9-C10 63° | 2.5 |
| 3 | C1-C2-C3-O4 -61°; C2-C3-O4-H22 -59°; C2-C3-C5-C6 -119°; C5-C6-C7-O8 2°; C6-C7-C9-C10 69° | 2.8 |
| 4 | C1-C2-C3-O4 -64°; C2-C3-O4-H22 178°; C2-C3-C5-C6 112°; C5-C6-C7-O8 177°; C6-C7-C9-C10 -73° | 3.1 |